# Conformers (computed, isolated molecules, atoms numbered as in the SMILES, hydrogens last, machine-learned potential, ±0.004 eV)

## O/N=C\[C@H](Cc1ccc(C(F)(F)F)nc1)c1ccno1

{"conformer": "1", "shape": "H21-O1-N2-C3 -178°; N2-C3-C4-C5 -81°; C3-C4-C5-C6 177°; C4-C5-C6-C7 89°; C8-C9-C10-F11 -1°", "relative_energy_ev": 0.000}
{"conformer": "2", "shape": "H21-O1-N2-C3 -178°; N2-C3-C4-C5 -80°; C3-C4-C5-C6 173°; C4-C5-C6-C7 -87°; C8-C9-C10-F11 1°", "relative_energy_ev": 0.018}
{"conformer": "3", "shape": "H21-O1-N2-C3 -177°; N2-C3-C4-C5 -80°; C3-C4-C5-C6 -64°; C4-C5-C6-C7 -89°; C8-C9-C10-F11 1°", "relative_energy_ev": 0.029}

## O/N=C/[C@H](Cc1ccnc2ccccc12)c1cnc[nH]1

{"conformer": "1", "shape": "H21-O1-N2-C3 -180°; N2-C3-C4-C5 4°; C3-C4-C5-C6 173°; C4-C5-C6-C7 -86°; C3-C4-C16-C17 31°", "relative_energy_ev": 0.000}
{"conformer": "2", "shape": "H21-O1-N2-C3 -176°; N2-C3-C4-C5 -131°; C3-C4-C5-C6 64°; C4-C5-C6-C7 -102°; C3-C4-C16-C17 124°", "relative_energy_ev": 0.012}
{"conformer": "3", "shape": "H21-O1-N2-C3 178°; N2-C3-C4-C5 101°; C3-C4-C5-C6 -71°; C4-C5-C6-C7 -86°; C3-C4-C16-C17 -153°; hydrogen bond N20-H···N2 2.18 Å", "relative_energy_ev": 0.016}
{"conformer": "4", "shape": "H21-O1-N2-C3 178°; N2-C3-C4-C5 -107°; C3-C4-C5-C6 -178°; C4-C5-C6-C7 104°; C3-C4-C16-C17 26°", "relative_energy_ev": 0.021}
{"conformer": "5", "shape": "H21-O1-N2-C3 -177°; N2-C3-C4-C5 88°; C3-C4-C5-C6 60°; C4-C5-C6-C7 -100°; C3-C4-C16-C17 -143°; hydrogen bond N20-H···N2 2.24 Å", "relative_energy_ev": 0.033}

## O/N=C\[C@H](Cc1ccnc2ccccc12)c1cnc[nH]1

{"conformer": "1", "shape": "H21-O1-N2-C3 173°; N2-C3-C4-C5 -154°; C3-C4-C5-C6 63°; C4-C5-C6-C7 -104°; C3-C4-C16-C17 118°; hydrogen bond N20-H···O1 2.17 Å", "relative_energy_ev": 0.000}
{"conformer": "2", "shape": "H21-O1-N2-C3 175°; N2-C3-C4-C5 -154°; C3-C4-C5-C6 65°; C4-C5-C6-C7 7°; C3-C4-C16-C17 116°; hydrogen bond N20-H···O1 2.21 Å", "relative_energy_ev": 0.028}
{"conformer": "3", "shape": "H21-O1-N2-C3 -177°; N2-C3-C4-C5 -78°; C3-C4-C5-C6 170°; C4-C5-C6-C7 -85°; C3-C4-C16-C17 32°", "relative_energy_ev": 0.047}
{"conformer": "4", "shape": "H21-O1-N2-C3 -178°; N2-C3-C4-C5 57°; C3-C4-C5-C6 59°; C4-C5-C6-C7 -101°; C3-C4-C16-C17 -124°; hydrogen bond N20-H···O1 2.08 Å", "relative_energy_ev": 0.060}
{"conformer": "5", "shape": "H21-O1-N2-C3 174°; N2-C3-C4-C5 -153°; C3-C4-C5-C6 167°; C4-C5-C6-C7 -1°; C3-C4-C16-C17 116°; hydrogen bond N20-H···O1 2.18 Å", "relative_energy_ev": 0.064}

## O/N=C/[C@](Cl)(C[C@H]1C[C@@H]2CCCO[C@@H]2[C@@H]1O)C1CCOCC1

{"conformer": "1", "shape": "H23-O1-N2-C3 -178°; N2-C3-C4-Cl5 -140°; C3-C4-C6-C7 -63°; C4-C6-C7-C8 148°; C14-C15-O16-H39 -39°; C8 on C9 axial; C15 on C14 equatorial; C4 on C17 equatorial; hydrogen bond O16-H···O13 2.11 Å", "relative_energy_ev": 0.000}
{"conformer": "2", "shape": "H23-O1-N2-C3 -180°; N2-C3-C4-Cl5 -14°; C3-C4-C6-C7 77°; C4-C6-C7-C8 -33°; C14-C15-O16-H39 -41°; C8 on C9 axial; C15 on C14 equatorial; C4 on C17 equatorial; hydrogen bond O16-H···O13 2.19 Å", "relative_energy_ev": 0.168}
{"conformer": "3", "shape": "H23-O1-N2-C3 180°; N2-C3-C4-Cl5 1°; C3-C4-C6-C7 168°; C4-C6-C7-C8 -91°; C14-C15-O16-H39 -40°; C8 on C9 axial; C15 on C14 equatorial; C4 on C17 equatorial; hydrogen bond O16-H···O13 2.20 Å", "relative_energy_ev": 0.175}
{"conformer": "4", "shape": "H23-O1-N2-C3 176°; N2-C3-C4-Cl5 10°; C3-C4-C6-C7 44°; C4-C6-C7-C8 -76°; C14-C15-O16-H39 -40°; C8 on C9 axial; C15 on C14 equatorial; C4 on C17 equatorial; hydrogen bond O16-H···O13 2.19 Å", "relative_energy_ev": 0.204}
{"conformer": "5", "shape": "H23-O1-N2-C3 180°; N2-C3-C4-Cl5 134°; C3-C4-C6-C7 65°; C4-C6-C7-C8 82°; C14-C15-O16-H39 -49°", "relative_energy_ev": 0.207}